Conformers, computed (gas phase, atoms numbered as in the SMILES, hydrogens last, ±0.1 kcal/mol):

**C(=N/[C@@]12OCCC[C@H]1CN[C@H]1CCC[C@@H]12)/[C@H]1CCCNC1**

conformer  shape                                 energy above the lowest (kcal/mol)
1          C1-N2-C3-O4 49°; N2-C1-C16-C17 113°   0.00
2          C1-N2-C3-O4 39°; N2-C1-C16-C17 129°   4.39
3          C1-N2-C3-O4 163°; N2-C1-C16-C17 128°  5.30
4          C1-N2-C3-O4 51°; N2-C1-C16-C17 128°   5.32
5          C1-N2-C3-O4 46°; N2-C1-C16-C17 -18°   7.46

**C(=N\[C@@]12OCCC[C@@H]1CN[C@@H]1CCC[C@H]12)/[C@H]1CCCNC1**

conformer  shape                                  energy above the lowest (kcal/mol)
1          C1-N2-C3-O4 -11°; N2-C1-C16-C17 -125°  0.00
2          C1-N2-C3-O4 -11°; N2-C1-C16-C17 2°     1.46
3          C1-N2-C3-O4 6°; N2-C1-C16-C17 -1°      1.95
4          C1-N2-C3-O4 4°; N2-C1-C16-C17 109°     2.07
5          C1-N2-C3-O4 -11°; N2-C1-C16-C17 94°    3.18